Conformers of CC(=O)c1cc(C)n(CCCc2cc3ccncc3cn2)n1, computed (gas phase, atoms numbered as in the SMILES, hydrogens last, ±0.4 kJ/mol)

conformer: shape | ΔE (kJ/mol)
1: C1-C2-C4-C5 177°; C6-N8-C9-C10 71°; N8-C9-C10-C11 52°; C9-C10-C11-C12 -79°; C10-C11-C12-C13 126° | 0.00
2: C1-C2-C4-C5 179°; C6-N8-C9-C10 132°; N8-C9-C10-C11 -49°; C9-C10-C11-C12 -49°; C10-C11-C12-C13 125° | 4.97
3: C1-C2-C4-C5 -177°; C6-N8-C9-C10 134°; N8-C9-C10-C11 -62°; C9-C10-C11-C12 -73°; C10-C11-C12-C13 -101° | 10.97